**Reaction enthalpies from bond strengths (computed, isolated molecules, 298.15 K, bond dissociation enthalpies in kcal/mol, from a machine-learned potential, ±0.5 kcal/mol)**

COCC1C=CCCC1 + CCl -> C + COCC1C=CCC(Cl)C1; broken H-C in COCC1C=CCCC1 98.5, C-Cl in CCl 83.6; formed H-C in C 104.7, C-Cl in COCC1C=CCC(Cl)C1 85.3; ΔH 182.1 - 190.0 = -7.9 kcal/mol

ClCC1CC=CCC1 + O -> OC1(CCl)CC=CCC1 + [H][H]; broken C-H in ClCC1CC=CCC1 95.4, O-H in O 118.6; formed C-O in OC1(CCl)CC=CCC1 94.8, H-H in [H][H] 104.1; ΔH 214.0 - 198.9 = 15.1 kcal/mol